Computed electron affinities of radicals (gas phase, 298.15 K, ±2 kJ/mol):

{"radical": "COC(=O)C=C[CH]C#N", "anion": "COC(=O)C=C[CH-]C#N", "electron_affinity_kj_per_mol": 247}